**Computed bonds broken and formed (isolated molecules, 298.15 K, bond dissociation enthalpies in kcal/mol, ±0.5 kcal/mol)**

OCC(Cl)C1CO1 + Br (hydrogen bromide) → OCC(Cl)Br + C1CO1 (ethylene oxide): ΔH 12.0 kcal/mol
  broken: C-C in OCC(Cl)C1CO1 95.4, Br-H in Br (hydrogen bromide) 87.2
  formed: C-Br in OCC(Cl)Br 66.7, C-H in C1CO1 (ethylene oxide) 103.9

OCC(Cl)Cl + OO (hydrogen peroxide) → OC(Cl)Cl + OCO: ΔH -58.4 kcal/mol
  broken: C-C in OCC(Cl)Cl 85.5, O-O in OO (hydrogen peroxide) 50.1
  formed: C-O in OC(Cl)Cl 95.3, C-O in OCO 98.7

OCC(O)Cl + S (hydrogen sulfide) → OCS + OCCl: ΔH 10.0 kcal/mol
  broken: C-C in OCC(O)Cl 87.4, S-H in S (hydrogen sulfide) 90.9
  formed: C-S in OCS 72.8, C-H in OCCl 95.5

C#CC(O)C(=O)OCC + F (hydrogen fluoride) → C#CF (fluoroacetylene) + CCOC(=O)CO: ΔH 27.5 kcal/mol
  broken: C-C in C#CC(O)C(=O)OCC 105.6, F-H in F (hydrogen fluoride) 136.3
  formed: C-F in C#CF (fluoroacetylene) 129.6, C-H in CCOC(=O)CO 84.8

C#CC(O)C(=O)OCN + O (water) → C#CC(O)C(=O)O + NCO: ΔH 5.0 kcal/mol
  broken: C-O in C#CC(O)C(=O)OCN 101.2, O-H in O (water) 118.6
  formed: C-O in C#CC(O)C(=O)O 110.1, O-H in NCO 104.7

C=CC(O)C(=O)OCN + O (water) → NCO + C=CC(O)C(=O)O: ΔH 5.8 kcal/mol
  broken: C-O in C=CC(O)C(=O)OCN 92.0, O-H in O (water) 118.6
  formed: C-O in NCO 92.4, O-H in C=CC(O)C(=O)O 112.4